**Conformers (computed, gas phase, atoms numbered as in the SMILES, hydrogens last, ±0.4 kJ/mol)**

C[Si@@](CN)(c1nnccc1C#N)[C@@H](/C=N/O)S(N)(=O)=O

conformer	shape	relative energy (kJ/mol)
1	C1-Si2-C3-N4 59°; Si2-C3-N4-H26 73°; C1-Si2-C5-N6 -116°; C1-Si2-C13-C14 72°; Si2-C13-C14-N15 -103°	0.00
2	C1-Si2-C3-N4 -66°; Si2-C3-N4-H26 -82°; C1-Si2-C5-N6 -142°; C1-Si2-C13-C14 168°; Si2-C13-C14-N15 -102°; hydrogen bond N18-H···N12 2.25 Å	2.19
3	C1-Si2-C3-N4 -172°; Si2-C3-N4-H26 -160°; C1-Si2-C5-N6 -35°; C1-Si2-C13-C14 -64°; Si2-C13-C14-N15 6°	2.59
4	C1-Si2-C3-N4 -177°; Si2-C3-N4-H26 80°; C1-Si2-C5-N6 123°; C1-Si2-C13-C14 -56°; Si2-C13-C14-N15 42°; hydrogen bond N4-H···O19 2.24 Å	4.46
5	C1-Si2-C3-N4 164°; Si2-C3-N4-H26 -163°; C1-Si2-C5-N6 82°; C1-Si2-C13-C14 48°; Si2-C13-C14-N15 -107°	6.97

C[Si@@](CN)(c1nnccc1C#N)[C@@H](/C=N\O)S(N)(=O)=O

conformer	shape	relative energy (kJ/mol)
1	C1-Si2-C3-N4 -168°; Si2-C3-N4-H26 -176°; C1-Si2-C5-N6 58°; C1-Si2-C13-C14 43°; Si2-C13-C14-N15 -88°; hydrogen bond N18-H···N4 1.92 Å	0.00
2	C1-Si2-C3-N4 71°; Si2-C3-N4-H26 78°; C1-Si2-C5-N6 -148°; C1-Si2-C13-C14 82°; Si2-C13-C14-N15 -90°; hydrogen bond N18-H···N6 2.22 Å	7.57
3	C1-Si2-C3-N4 177°; Si2-C3-N4-H26 79°; C1-Si2-C5-N6 114°; C1-Si2-C13-C14 -41°; Si2-C13-C14-N15 -141°; hydrogen bond N4-H···O20 2.23 Å	9.04
4	C1-Si2-C3-N4 74°; Si2-C3-N4-H26 -166°; C1-Si2-C5-N6 -158°; C1-Si2-C13-C14 169°; Si2-C13-C14-N15 -95°	14.11
5	C1-Si2-C3-N4 -51°; Si2-C3-N4-H26 -64°; C1-Si2-C5-N6 -144°; C1-Si2-C13-C14 172°; Si2-C13-C14-N15 -96°; hydrogen bond N4-H···O16 2.27 Å; hydrogen bond N18-H···N12 2.27 Å	16.59

C[Si@@](CN)(c1nnccc1C#N)[C@H](/C=N/O)S(N)(=O)=O

conformer	shape	relative energy (kJ/mol)
1	C1-Si2-C3-N4 -51°; Si2-C3-N4-H26 53°; C1-Si2-C5-N6 42°; C1-Si2-C13-C14 -168°; Si2-C13-C14-N15 -10°; hydrogen bond N18-H···N4 1.99 Å	0.00
2	C1-Si2-C3-N4 -57°; Si2-C3-N4-H26 56°; C1-Si2-C5-N6 112°; C1-Si2-C13-C14 -167°; Si2-C13-C14-N15 -48°; hydrogen bond N18-H···N4 1.96 Å	2.13
3	C1-Si2-C3-N4 -150°; Si2-C3-N4-H26 -76°; C1-Si2-C5-N6 21°; C1-Si2-C13-C14 -157°; Si2-C13-C14-N15 104°; hydrogen bond N4-H···N12 2.16 Å; hydrogen bond N18-H···N4 1.95 Å	8.28
4	C1-Si2-C3-N4 175°; Si2-C3-N4-H26 166°; C1-Si2-C5-N6 -118°; C1-Si2-C13-C14 -166°; Si2-C13-C14-N15 106°	8.89
5	C1-Si2-C3-N4 -66°; Si2-C3-N4-H26 156°; C1-Si2-C5-N6 47°; C1-Si2-C13-C14 -60°; Si2-C13-C14-N15 109°; hydrogen bond N4-H···O20 2.28 Å	15.02

C[Si@@](CN)(c1nnccc1C#N)[C@H](/C=N\O)S(N)(=O)=O

conformer	shape	relative energy (kJ/mol)
1	C1-Si2-C3-N4 139°; Si2-C3-N4-H26 -171°; C1-Si2-C5-N6 114°; C1-Si2-C13-C14 -47°; Si2-C13-C14-N15 95°; hydrogen bond N4-H···O19 2.14 Å; hydrogen bond N18-H···N6 2.05 Å	0.00
2	C1-Si2-C3-N4 -163°; Si2-C3-N4-H26 179°; C1-Si2-C5-N6 51°; C1-Si2-C13-C14 -57°; Si2-C13-C14-N15 93°; hydrogen bond N18-H···N4 1.97 Å	6.01
3	C1-Si2-C3-N4 -54°; Si2-C3-N4-H26 167°; C1-Si2-C5-N6 -11°; C1-Si2-C13-C14 48°; Si2-C13-C14-N15 103°; hydrogen bond N4-H···O16 2.28 Å	12.27
4	C1-Si2-C3-N4 64°; Si2-C3-N4-H26 -54°; C1-Si2-C5-N6 -140°; C1-Si2-C13-C14 54°; Si2-C13-C14-N15 92°; hydrogen bond N18-H···N12 2.21 Å	13.02
5	C1-Si2-C3-N4 62°; Si2-C3-N4-H26 -57°; C1-Si2-C5-N6 -129°; C1-Si2-C13-C14 -166°; Si2-C13-C14-N15 101°	14.72